## Calculated tautomeric equilibria (gas phase, 298.15 K, ±1.5 kJ/mol)

tautomer A: tautomer B | ΔH (A to B) (kJ/mol) | ΔG (A to B) (kJ/mol)
- CNC(O)=CC1CC1: CNC(=O)CC1CC1 | -94 | -98
- CN=C(O)CC1CC1: CNC(=O)CC1CC1 | -58 | -60